Binding of pairs of molecules, computed (isolated molecules, best geometry found, against the relaxed molecules far apart, ±0.1 kcal/mol):

pair	binding energy (kcal/mol)	closest contact
C=NCCN with S (hydrogen sulfide)	4.9	N···H 2.17 Å
CC(=O)C#N with Br (hydrogen bromide)	3.9	O···H 2.05 Å
C=C=CC(N)=O with Nc1ccccc1 (aniline)	8.5	O···H 2.05 Å